Computed conformers (gas phase, atoms numbered as in the SMILES, hydrogens last, machine-learned potential, ±0.1 kcal/mol)

O[C@H]1CC[C@H](C(F)(F)F)C1:

conformer,shape,relative energy (kcal/mol)
1,H11-O1-C2-C3 63°; C4-C5-C6-F7 64°,0.00
2,H11-O1-C2-C3 -178°; C4-C5-C6-F7 -56°,0.10
3,H11-O1-C2-C3 -53°; C4-C5-C6-F7 61°,2.65

19
O[C@H]1CC[C@H](C(F)(F)F)C1 conformer 1, 0.00 kcal/mol
O -1.2370 -1.4027 1.4940
C -0.3087 -0.3213 1.5126
C 1.0250 -0.7239 0.8977
C 0.7075 -0.8495 -0.5955
C -0.4175 0.1823 -0.8509
C 0.0352 1.2948 -1.7534
F 0.3377 0.8509 -2.9809
F 1.1321 1.9136 -1.2839
F -0.9087 2.2352 -1.8972
C -0.8359 0.7137 0.5348
H -0.8833 -2.1138 2.0319
H -0.2109 0.0767 2.5248
H 1.7486 0.0745 1.0712
H 1.4278 -1.6407 1.3283
H 1.5785 -0.6727 -1.2224
H 0.3359 -1.8459 -0.8190
H -1.2605 -0.2852 -1.3549
H -1.9105 0.8426 0.6280
H -0.3554 1.6712 0.7350

19
O[C@H]1CC[C@H](C(F)(F)F)C1 conformer 2, 0.10 kcal/mol
O -2.0029 1.2776 0.3816
C -0.6165 1.4580 0.1052
C 0.1383 0.9239 1.3079
C 0.0159 -0.5965 1.1635
C -0.0630 -0.8501 -0.3617
C 1.1212 -1.6233 -0.8682
F 2.2852 -1.0238 -0.5678
F 1.0910 -1.7643 -2.2016
F 1.1735 -2.8552 -0.3450
C -0.1552 0.5402 -1.0207
H -2.5041 1.5729 -0.3807
H -0.4037 2.5095 -0.0982
H 1.1813 1.2340 1.2343
H -0.2718 1.3010 2.2419
H 0.8469 -1.1262 1.6239
H -0.9003 -0.9442 1.6327
H -0.9356 -1.4521 -0.6058
H -0.8284 0.5548 -1.8761
H 0.8280 0.8639 -1.3650

19
O[C@H]1CC[C@H](C(F)(F)F)C1 conformer 3, 2.65 kcal/mol
O -0.1908 -1.3117 -2.2435
C 0.6023 -1.0948 -1.0832
C 1.2766 0.2969 -1.0842
C 0.6870 1.0724 0.1063
C -0.6172 0.3339 0.4126
C -1.1738 0.6272 1.7770
F -1.4514 1.9303 1.9260
F -0.3233 0.2945 2.7572
F -2.3111 -0.0449 2.0003
C -0.2325 -1.1286 0.2002
H -0.8009 -0.5773 -2.3411
H 1.3292 -1.9021 -1.1025
H 2.3601 0.2239 -1.0206
H 1.0470 0.7874 -2.0301
H 1.3438 0.9941 0.9730
H 0.5374 2.1289 -0.1025
H -1.3976 0.6295 -0.2937
H -1.0761 -1.8085 0.1127
H 0.3913 -1.4510 1.0361

O[C@H]1CC[C@@H](C(F)(F)F)C1:

conformer,shape,relative energy (kcal/mol)
1,H11-O1-C2-C3 -75°; C4-C5-C6-F7 -178°,0.00
2,H11-O1-C2-C3 -168°; C4-C5-C6-F7 -58°,0.07
3,H11-O1-C2-C3 65°; C4-C5-C6-F7 180°,0.30
4,H11-O1-C2-C3 -57°; C4-C5-C6-F7 -61°,1.48

19
O[C@H]1CC[C@@H](C(F)(F)F)C1 conformer 1, 0.00 kcal/mol
O 0.7721 1.5024 1.4567
C -0.3043 1.4573 0.5317
C 0.1889 1.4609 -0.9115
C 0.6357 0.0163 -1.1362
C -0.3964 -0.8257 -0.3535
C 0.2499 -1.9780 0.3622
F -0.6426 -2.7310 1.0139
F 0.9091 -2.7822 -0.4790
F 1.1464 -1.5611 1.2815
C -1.0977 0.1526 0.6207
H 1.1881 0.6379 1.4961
H -0.9180 2.3249 0.7640
H -0.6437 1.7056 -1.5749
H 0.9815 2.1887 -1.0674
H 0.6798 -0.2648 -2.1849
H 1.6332 -0.1311 -0.7212
H -1.1199 -1.2763 -1.0308
H -1.1416 -0.2177 1.6434
H -2.1207 0.3214 0.2893

19
O[C@H]1CC[C@@H](C(F)(F)F)C1 conformer 2, 0.07 kcal/mol
O 0.6361 0.1107 -2.0855
C -0.5217 0.5263 -1.3719
C -1.2389 -0.7455 -0.9534
C -0.3896 -1.2483 0.2128
C -0.0463 0.0382 0.9841
C 1.3032 -0.0195 1.6423
F 1.3917 -1.0512 2.4931
F 2.3029 -0.1496 0.7621
F 1.5523 1.0944 2.3497
C -0.1642 1.1921 -0.0399
H 1.2108 0.8682 -2.2068
H -1.1378 1.1745 -1.9993
H -1.3140 -1.4548 -1.7742
H -2.2462 -0.4958 -0.6144
H 0.5203 -1.7035 -0.1736
H -0.8988 -1.9768 0.8386
H -0.7554 0.1885 1.7977
H -0.9572 1.8764 0.2579
H 0.7527 1.7756 -0.1190

19
O[C@H]1CC[C@@H](C(F)(F)F)C1 conformer 3, 0.30 kcal/mol
O 1.0614 1.7566 -1.0468
C -0.2410 1.1786 -1.0118
C -0.2378 -0.2207 -1.6240
C 0.3446 -1.0848 -0.5098
C -0.3971 -0.5552 0.7210
C 0.3023 -0.8518 2.0169
F -0.3804 -0.3664 3.0651
F 1.5300 -0.3235 2.0723
F 0.4343 -2.1723 2.2129
C -0.5806 0.9564 0.4671
H 1.3080 1.8848 -1.9652
H -0.9548 1.8462 -1.4984
H -1.2648 -0.5269 -1.8377
H 0.3268 -0.2629 -2.5549
H 0.2008 -2.1519 -0.6595
H 1.4116 -0.8867 -0.4114
H -1.3698 -1.0432 0.7950
H -1.5949 1.2718 0.6987
H 0.1014 1.5520 1.0704

19
O[C@H]1CC[C@@H](C(F)(F)F)C1 conformer 4, 1.48 kcal/mol
O 0.4470 1.1895 -2.0555
C -0.4221 0.2552 -1.4395
C 0.2811 -1.0681 -1.0679
C -0.1252 -1.3856 0.3747
C -0.4221 -0.0240 1.0154
C 0.8132 0.6383 1.5689
F 1.3885 -0.1009 2.5233
F 1.7580 0.8539 0.6287
F 0.5356 1.8307 2.1077
C -1.0535 0.7752 -0.1297
H 1.1821 1.3475 -1.4584
H -1.1990 0.0892 -2.1821
H 1.3568 -0.9136 -1.1388
H 0.0273 -1.8735 -1.7539
H 0.6250 -1.9565 0.9179
H -1.0489 -1.9643 0.3883
H -1.0915 -0.1145 1.8701
H -0.9290 1.8522 -0.0363
H -2.1234 0.5693 -0.1329

O[C@H]1CC[C@H](Cl)C1:

conformer,shape,relative energy (kcal/mol)
1,H8-O1-C2-C3 -178°,0.00
2,H8-O1-C2-C3 63°,0.15
3,H8-O1-C2-C3 -58°,1.06

16
O[C@H]1CC[C@H](Cl)C1 conformer 1, 0.00 kcal/mol
O 0.8738 -0.6376 1.7614
C -0.3259 -0.5149 0.9989
C -0.5319 0.9854 0.7387
C -0.0658 1.2421 -0.7101
C 0.6375 -0.0498 -1.1114
Cl 0.6878 -0.2911 -2.8795
C -0.1574 -1.1243 -0.3897
H 1.0371 -1.5702 1.9168
H -1.1601 -0.9563 1.5474
H -1.5772 1.2588 0.8661
H 0.0497 1.5428 1.4692
H -0.9209 1.3870 -1.3698
H 0.5814 2.1097 -0.8095
H 1.6718 -0.0541 -0.7796
H 0.3315 -2.0971 -0.3771
H -1.1314 -1.2304 -0.8719

16
O[C@H]1CC[C@H](Cl)C1 conformer 2, 0.15 kcal/mol
O 1.4894 -1.1735 0.7660
C 0.1036 -1.0793 0.4439
C -0.5599 0.1274 1.1341
C -0.4980 1.2893 0.1171
C 0.3401 0.7432 -1.0369
Cl -0.0409 1.5287 -2.5950
C 0.0368 -0.7460 -1.0368
H 1.5702 -1.3196 1.7101
H -0.3984 -2.0191 0.6820
H -0.0359 0.3580 2.0611
H -1.5920 -0.1047 1.3932
H -1.4942 1.5206 -0.2574
H -0.0790 2.2042 0.5283
H 1.4000 0.9113 -0.8722
H -0.9761 -0.9064 -1.4098
H 0.7341 -1.3340 -1.6277

16
O[C@H]1CC[C@H](Cl)C1 conformer 3, 1.06 kcal/mol
O -1.8373 -0.8099 1.2389
C -0.9468 -0.6645 0.1447
C -0.8878 0.7667 -0.4426
C 0.5797 1.2042 -0.3521
C 1.3548 -0.1060 -0.3643
Cl 1.4272 -0.7584 -2.0423
C 0.5057 -1.0141 0.5055
H -1.5709 -0.1956 1.9265
H -1.3233 -1.3588 -0.6015
H -1.2155 0.7575 -1.4797
H -1.5578 1.4276 0.1045
H 0.7807 1.6905 0.6055
H 0.8853 1.8834 -1.1435
H 2.3872 -0.0170 -0.0424
H 0.6814 -0.7361 1.5494
H 0.7374 -2.0695 0.3935

O[C@H]1CC[C@@H](Cl)C1:

conformer,shape,relative energy (kcal/mol)
1,H8-O1-C2-C3 -62°,0.00
2,H8-O1-C2-C3 68°,1.49
3,H8-O1-C2-C3 179°,1.96
4,H8-O1-C2-C3 176°,2.13

16
O[C@H]1CC[C@@H](Cl)C1 conformer 1, 0.00 kcal/mol
O 1.6506 0.0649 -1.4788
C 0.3814 -0.4147 -1.0682
C 0.4369 -1.1803 0.2774
C -0.5149 -0.4478 1.2352
C -0.6164 0.9569 0.6624
Cl 0.8560 1.9066 1.1189
C -0.6353 0.7152 -0.8363
H 1.9569 0.6838 -0.8094
H 0.0605 -1.0603 -1.8819
H 1.4614 -1.1484 0.6439
H 0.1666 -2.2280 0.1614
H -1.5137 -0.8877 1.1938
H -0.1859 -0.4569 2.2712
H -1.4521 1.5377 1.0383
H -1.6375 0.3633 -1.0938
H -0.4144 1.5957 -1.4340

16
O[C@H]1CC[C@@H](Cl)C1 conformer 2, 1.49 kcal/mol
O -1.7921 0.9105 -0.6786
C -0.5401 1.0258 -0.0077
C -0.4356 0.0419 1.1666
C 0.0986 -1.2354 0.5252
C 1.1762 -0.6686 -0.3840
Cl 1.7570 -1.8333 -1.6056
C 0.5376 0.5741 -1.0078
H -2.4799 1.2150 -0.0829
H -0.3919 2.0577 0.3162
H -1.3914 -0.0856 1.6731
H 0.2836 0.4208 1.8966
H -0.6744 -1.7058 -0.0829
H 0.4833 -1.9661 1.2327
H 2.0554 -0.4043 0.2004
H 0.0416 0.3071 -1.9388
H 1.2723 1.3463 -1.2225

16
O[C@H]1CC[C@@H](Cl)C1 conformer 3, 1.96 kcal/mol
O 1.2722 -1.2524 -1.4155
C 0.1893 -0.4068 -1.0511
C -0.6589 -1.1320 0.0133
C -0.5654 -0.2779 1.2828
C -0.3720 1.1190 0.7160
Cl 0.1625 2.3098 1.9321
C 0.6476 0.9026 -0.3895
H 1.7929 -0.8051 -2.0853
H -0.4161 -0.1951 -1.9358
H -0.2804 -2.1416 0.1535
H -1.6930 -1.2070 -0.3205
H -1.4358 -0.3565 1.9297
H 0.3189 -0.5400 1.8638
H -1.3080 1.5072 0.3170
H 0.7223 1.7423 -1.0777
H 1.6239 0.7336 0.0673

16
O[C@H]1CC[C@@H](Cl)C1 conformer 4, 2.13 kcal/mol
O -1.1804 -1.8723 -0.1932
C -0.9776 -0.5235 0.2032
C 0.2175 -0.4914 1.1632
C 1.0320 0.7333 0.7516
C 0.8683 0.7735 -0.7610
Cl 1.9338 -0.4579 -1.5256
C -0.5995 0.4169 -0.9638
H -1.9618 -1.9111 -0.7476
H -1.8803 -0.1536 0.6960
H 0.7944 -1.3990 0.9912
H -0.0853 -0.4730 2.2073
H 0.5861 1.6449 1.1585
H 2.0726 0.6950 1.0634
H 1.1538 1.7182 -1.2122
H -1.1809 1.3391 -0.8986
H -0.7925 -0.0390 -1.9323

O[C@H]1CC[C@H](c2ccccc2)C1:

conformer,shape,relative energy (kcal/mol)
1,H13-O1-C2-C3 -174°; C4-C5-C6-C7 117°,0.00
2,H13-O1-C2-C3 60°; C4-C5-C6-C7 -55°,0.08
3,H13-O1-C2-C3 62°; C4-C5-C6-C7 -134°,0.90
4,H13-O1-C2-C3 -178°; C4-C5-C6-C7 -147°,0.94
5,H13-O1-C2-C3 68°; C4-C5-C6-C7 -71°,1.12

OC[C@H]1CC[C@@H](C2CC2)C1:

conformer,shape,relative energy (kcal/mol)
1,H11-O1-C2-C3 177°; O1-C2-C3-C4 -61°; C5-C6-C7-C8 -156°,0.00
2,H11-O1-C2-C3 -178°; O1-C2-C3-C4 62°; C5-C6-C7-C8 -85°,0.01
3,H11-O1-C2-C3 -67°; O1-C2-C3-C4 -60°; C5-C6-C7-C8 -156°,0.05
4,H11-O1-C2-C3 180°; O1-C2-C3-C4 64°; C5-C6-C7-C8 -87°,0.24
5,H11-O1-C2-C3 180°; O1-C2-C3-C4 179°; C5-C6-C7-C8 -88°,0.39